## Molecules in contact (computed, gas phase, best geometry found, against the relaxed molecules far apart, ±0.1 kcal/mol)

{"pair": "CC[C@@H](O)OC with c1ccsc1", "interaction_energy_kcal_per_mol": -3.8, "closest_contact": "H···C 2.45 Å"}
{"pair": "CB(C)C[SiH3] with Clc1ccccc1", "interaction_energy_kcal_per_mol": -4.3, "closest_contact": "H···C 2.94 Å"}
{"pair": "ClC[C@@H]1CCO1 with CCl", "interaction_energy_kcal_per_mol": -4.4, "closest_contact": "O···H 2.33 Å"}
{"pair": "C=O with C=O", "interaction_energy_kcal_per_mol": -4.5, "closest_contact": "H···O 2.37 Å"}
{"pair": "FCC(F)(F)F with CN", "interaction_energy_kcal_per_mol": -4.7, "closest_contact": "H···N 2.41 Å"}
{"pair": "CC(=S)C#N with CNC", "interaction_energy_kcal_per_mol": -6.2, "closest_contact": "H···N 2.79 Å"}
{"pair": "F[C@@H](Cl)CS with CNC(C)=O", "interaction_energy_kcal_per_mol": -6.6, "closest_contact": "H···O 2.37 Å"}
{"pair": "c1ccncc1 with c1cnc[nH]1", "interaction_energy_kcal_per_mol": -8.7, "closest_contact": "N···H 1.95 Å"}
{"pair": "NCC1=C[C@@H]1O with CCO", "interaction_energy_kcal_per_mol": -10.3, "closest_contact": "H···O 1.91 Å"}
{"pair": "C#CCN=C with O=c1cccc[nH]1", "interaction_energy_kcal_per_mol": -10.4, "closest_contact": "N···H 1.95 Å"}
{"pair": "CC(N)=S with CC(=O)O", "interaction_energy_kcal_per_mol": -14.5, "closest_contact": "H···O 1.82 Å"}
{"pair": "[OH-] with S=C=S", "interaction_energy_kcal_per_mol": -23.2, "closest_contact": "O···S 2.12 Å"}